## Geometry, calculated (isolated molecules, Å, at the energy minimum)

### N#Cc1ccc(/C=C/C=C\c2cccs2)cc1, C15H11NS

Rotational constants (GHz): 1.102, 0.144, 0.130

28
N#Cc1ccc(/C=C/C=C\c2cccs2)cc1
N -1.1486 6.5729 1.0228
C -0.7855 5.5416 0.6398
C -0.3393 4.2652 0.1648
C 0.2807 4.1590 -1.0798
C 0.7055 2.9186 -1.5298
C 0.5239 1.7636 -0.7603
C 0.9834 0.4829 -1.2912
C 0.7949 -0.7234 -0.7216
C 1.3080 -1.9466 -1.2918
C 1.0550 -3.1954 -0.8450
C 0.1333 -3.5582 0.2222
C -1.0739 -3.0030 0.5783
C -1.6943 -3.6693 1.6662
C -0.9569 -4.7262 2.1210
S 0.4870 -4.9156 1.2273
C -0.0959 1.8912 0.4914
C -0.5241 3.1231 0.9506
H 0.4247 5.0428 -1.6838
H 1.1855 2.8383 -2.4958
H 1.5099 0.5293 -2.2391
H 0.2596 -0.8034 0.2156
H 1.9813 -1.8422 -2.1345
H 1.5813 -4.0159 -1.3171
H -1.5194 -2.1778 0.0444
H -2.6483 -3.3869 2.0833
H -1.1869 -5.3986 2.9296
H -0.2402 1.0220 1.1167
H -1.0008 3.2121 1.9159

### N#Cc1ccc(/C=C\C=C\c2cccs2)cc1, C15H11NS

Rotational constants (GHz): 0.820, 0.176, 0.148

28
N#Cc1ccc(/C=C\C=C\c2cccs2)cc1
N 4.6662 -1.9957 3.8413
C 3.6934 -1.4593 3.5125
C 2.4931 -0.7889 3.1060
C 1.5959 -1.4211 2.2436
C 0.4408 -0.7649 1.8465
C 0.1616 0.5327 2.2924
C -1.0466 1.2637 1.8918
C -1.6202 1.2785 0.6707
C -1.1255 0.6444 -0.5296
C -1.8100 0.6634 -1.6909
C -1.3757 0.0733 -2.9367
C -2.0494 0.0993 -4.1348
C -1.3644 -0.5769 -5.1767
C -0.1792 -1.1094 -4.7557
S 0.1097 -0.7921 -3.0974
C 1.0565 1.1376 3.1838
C 2.2157 0.4940 3.5833
H 1.8031 -2.4234 1.8980
H -0.2659 -1.2740 1.2072
H -1.4951 1.8781 2.6632
H -2.5267 1.8623 0.5555
H -0.1536 0.1666 -0.4954
H -2.7782 1.1524 -1.7237
H -3.0038 0.5907 -4.2520
H -1.7311 -0.6669 -6.1869
H 0.5392 -1.6701 -5.3288
H 0.8427 2.1314 3.5532
H 2.9073 0.9742 4.2598

### N#CC[C@@H]1N[C@@H]1CN, C5H9N3

Rotational constants (GHz): 2.545, 1.864, 1.187

17
N#CC[C@@H]1N[C@@H]1CN
N -0.0928 -2.8182 -1.1036
C 0.1757 -2.1993 -0.1644
C 0.4999 -1.3565 0.9875
C 1.1733 -0.0729 0.5585
N 0.8232 1.1025 1.3622
C 0.4210 1.0468 -0.0514
C -1.0513 0.9873 -0.3466
N -1.2460 0.5676 -1.7298
H 1.1423 -1.9151 1.6672
H -0.4182 -1.1254 1.5231
H 2.2044 -0.1853 0.2488
H 1.6276 1.7056 1.4780
H 0.9797 1.6543 -0.7527
H -1.5502 0.3574 0.3973
H -1.4630 1.9906 -0.2324
H -2.2143 0.6711 -1.9980
H -1.0113 -0.4106 -1.8435

### C[Si](C)(C)c1nnc(NC(=O)c2ccccc2)o1, C12H15N3O2Si

Rotational constants (GHz): 1.149, 0.147, 0.137

33
C[Si](C)(C)c1nnc(NC(=O)c2ccccc2)o1
C 3.7627 -1.5059 3.3618
Si 2.0013 -1.6095 2.7881
C 1.5290 -3.3284 2.2542
C 0.7990 -0.9567 4.0491
C 1.8879 -0.5004 1.2698
N 2.8405 0.1002 0.6349
N 2.2645 0.7667 -0.4533
C 1.0022 0.5037 -0.3677
N 0.0507 1.0044 -1.2218
C -1.2496 0.5490 -1.3705
O -1.7066 -0.3611 -0.7187
C -2.0397 1.2744 -2.4108
C -3.1614 0.6210 -2.9202
C -3.9449 1.2339 -3.8875
C -3.6199 2.5082 -4.3437
C -2.5119 3.1697 -3.8272
C -1.7213 2.5552 -2.8631
O 0.6621 -0.2711 0.6654
H 3.9210 -2.1459 4.2310
H 4.0227 -0.4842 3.6369
H 4.4454 -1.8214 2.5735
H 2.2187 -3.7078 1.5001
H 0.5239 -3.3409 1.8315
H 1.5462 -4.0134 3.1034
H 0.7934 -1.5906 4.9372
H 1.0612 0.0551 4.3584
H -0.2136 -0.9363 3.6446
H 0.4306 1.6200 -1.9200
H -3.4008 -0.3626 -2.5429
H -4.8091 0.7210 -4.2840
H -4.2325 2.9872 -5.0941
H -2.2669 4.1658 -4.1665
H -0.8844 3.1005 -2.4477

### F[C@@H]1CCN(C2CC2)C1, C7H12FN

Rotational constants (GHz): 4.005, 0.961, 0.861

21
F[C@@H]1CCN(C2CC2)C1
F -1.5649 0.4124 -2.7429
C -1.1812 1.1316 -1.6071
C 0.3023 1.4572 -1.7036
C 0.9455 0.2836 -0.9834
N 0.0511 0.1176 0.1576
C 0.2686 -1.0735 0.9118
C -0.1407 -1.0613 2.3527
C 1.3187 -1.0370 1.9782
C -1.3067 0.2238 -0.3815
H -1.8235 2.0081 -1.5724
H 0.5096 2.3778 -1.1592
H 0.6065 1.5763 -2.7403
H 0.9534 -0.6055 -1.6317
H 1.9619 0.4734 -0.6444
H 0.1435 -2.0123 0.3714
H -0.5435 -1.9685 2.7756
H -0.5681 -0.1415 2.7208
H 1.9022 -1.9286 2.1471
H 1.8429 -0.1021 2.1035
H -1.6912 -0.7443 -0.7270
H -1.9866 0.6129 0.3747